## Conformers (calculated, isolated molecules, atoms numbered as in the SMILES, hydrogens last, from a machine-learned potential, ±0.1 kcal/mol)

### Cc1ccc(S(=O)(=O)Nc2cccc(S(C)(=O)=O)c2)nn1

conformer: shape, ΔE (kcal/mol)
- 1: C4-C5-S6-O7 131°; C5-S6-N9-C10 58°; S6-N9-C10-C11 83°; C13-C14-S15-C16 107°, 0.00
- 2: C4-C5-S6-O7 106°; C5-S6-N9-C10 54°; S6-N9-C10-C11 67°; C13-C14-S15-C16 -101°, 0.41
- 3: C4-C5-S6-O7 125°; C5-S6-N9-C10 48°; S6-N9-C10-C11 -149°; C13-C14-S15-C16 -103°, 0.71
- 4: C4-C5-S6-O7 -12°; C5-S6-N9-C10 54°; S6-N9-C10-C11 -145°; C13-C14-S15-C16 106°, 2.79

### CN(c1cccnn1)c1nncc2c1CCOCC2

- 1: C1-N2-C3-C4 16°; C1-N2-C9-N10 39°, 0.00
- 2: C1-N2-C3-C4 -18°; C1-N2-C9-N10 -37°, 1.07
- 3: C1-N2-C3-C4 -178°; C1-N2-C9-N10 107°, 1.90
- 4: C1-N2-C3-C4 177°; C1-N2-C9-N10 -105°, 2.06

### CC(=O)O[C@@H]1CCSCSC1

- 1: C1-C2-O4-C5 179°; C2-O4-C5-C6 -156°, 0.00
- 2: C1-C2-O4-C5 179°; C2-O4-C5-C6 -83°, 0.25
- 3: C1-C2-O4-C5 180°; C2-O4-C5-C6 -83°, 0.43
- 4: C1-C2-O4-C5 -179°; C2-O4-C5-C6 -158°, 1.19
- 5: C1-C2-O4-C5 -178°; C2-O4-C5-C6 71°, 2.47